**Bond lengths and angles of C=C[C@@H](N/C=C\COC)c1ccc(N)cc1 (calculated, gas phase, atoms numbered as in the SMILES, hydrogens last)**

bond     length (Å)
C1=C2    1.332
C2-C3    1.504
C3-N4    1.454
N4-C5    1.384
C5=C6    1.343
C6-C7    1.501
C7-O8    1.426
O8-C9    1.412
C3-C10   1.515
C10:C11  1.395
C11:C12  1.385
C12:C13  1.399
C13-N14  1.397
C13:C15  1.393
C15:C16  1.391
C16:C10  1.389

angle        value (degrees)
C1-C2-C3     126.1
C2-C3-N4     110.7
C2-C3-C10    109.9
N4-C3-C10    111.1
C3-N4-C5     118.2
N4-C5-C6     125.1
C5-C6-C7     123.6
C6-C7-O8     114.2
C7-O8-C9     112.4
C3-C10-C11   120.4
C3-C10-C16   121.3
C11-C10-C16  118.4
C10-C11-C12  120.9
C11-C12-C13  120.6